**Deprotonation enthalpies (computed, isolated molecules, 298.15 K, ±0.4 kcal/mol)**

COC1=CCCS1(=O)=O

| ion formed | atom | deprotonation enthalpy (kcal/mol) |
| --- | --- | --- |
| COC1=CC[CH-]S1(=O)=O | C | 369.4 |

NCc1ncn[nH]1

| ion formed | atom | deprotonation enthalpy (kcal/mol) |
| --- | --- | --- |
| NCc1ncn[n-]1 | N | 343.1 |
| [NH-]Cc1ncn[nH]1 | N | 376.9 |

O=C(O)CBCBr

| ion formed | atom | deprotonation enthalpy (kcal/mol) |
| --- | --- | --- |
| O=C(O)[CH-]BCBr | C | 332.6 |

CCSCCN

| ion formed | atom | deprotonation enthalpy (kcal/mol) |
| --- | --- | --- |
| CCSCC[NH-] | N | 390.4 |